**Calculated isomers (gas phase, 298.15 K)**

C12H11N5OS (±0.3 kcal/mol)

{"isomer": "C(#C[C@@H]1CC[C@H](Oc2ccncn2)N1)c1nncs1", "enthalpy_above_the_lowest_of_these_kcal_per_mol": 0.0}
{"isomer": "C(#C[C@@H]1CC[C@@H](Oc2ccncn2)N1)c1nncs1", "enthalpy_above_the_lowest_of_these_kcal_per_mol": 1.9}

C5H8FNO2 (±0.19 kcal/mol)

{"isomer": "C/N=C(\\F)CCC(=O)O", "enthalpy_above_the_lowest_of_these_kcal_per_mol": 0.0}
{"isomer": "C/N=C(/F)CCC(=O)O", "enthalpy_above_the_lowest_of_these_kcal_per_mol": 3.9}

C15H22ClN3O2S (±0.9 kcal/mol)

{"isomer": "C[C@@]1(Cl)C[C@@H](Nc2cccc(NC(=O)CS)c2)C[C@@H](CN)O1", "enthalpy_above_the_lowest_of_these_kcal_per_mol": 0.0}
{"isomer": "O=S(=O)(NC1C[C@@H]2CCCC[C@H]2C1)[C@H](Cl)Cc1cnccn1", "enthalpy_above_the_lowest_of_these_kcal_per_mol": 20.5}
{"isomer": "CO[C@@]1([C@@H](Cl)Cc2cccc(NC(C)=O)c2)CSN(CN)C1", "enthalpy_above_the_lowest_of_these_kcal_per_mol": 27.1}